## Computed geometry and vibrations (gas phase, Å, at the energy minimum)

### O=C(O)[C@H]1CCC[C@@H]2CCS[C@@H]21, C9H14O2S

Harmonic vibrations (cm^-1): 41, 93, 103, 160, 199, 214, 283, 321, 336, 367, 418, 479, 521, 588, 609, 621, 668, 708, 739, 773, 802, 851, 856, 881, 921, 940, 950, 988, 1002, 1059, 1071, 1074, 1093, 1122, 1153, 1166, 1184, 1189, 1230, 1237, 1285, 1296, 1303, 1311, 1334, 1348, 1354, 1373, 1387, 1391, 1410, 1422, 1486, 1489, 1496, 1504, 1508, 1805, 3020, 3031, 3043, 3045, 3056, 3058, 3070, 3076, 3080, 3085, 3093, 3110, 3127, 3769
Zero-point energy: 140.3 kcal/mol
Entropy at 298.15 K (vibrations below 60 cm^-1 counted as 60): 429.1 J/(mol K)
Rotational constants (GHz): 1.424, 0.611, 0.579

26
O=C(O)[C@H]1CCC[C@@H]2CCS[C@@H]21 C9H14O2S
H 0.68 0.28 -1.93
H 2.22 0.24 0.69
C 0.00 -1.07 -0.38
C 0.14 0.46 2.46
C -0.84 -1.86 -1.38
C -0.41 0.98 1.15
C -1.01 -0.18 0.35
H 1.85 -0.95 -1.47
H -1.19 1.69 1.42
H 0.86 1.06 4.08
H -1.47 -2.56 -0.84
O 0.26 -0.69 2.79
H 2.52 1.31 -0.67
C 1.10 -0.26 -1.08
H -1.18 -0.41 -2.97
H -1.59 -0.81 1.03
H 1.12 2.48 1.02
H 0.21 2.23 -0.46
H 0.46 -1.73 0.35
H -2.62 -1.32 -2.52
C -1.71 -0.86 -2.14
C 0.69 1.72 0.38
H -0.21 -2.43 -2.07
C 1.74 0.76 -0.14
O 0.52 1.47 3.27
S -2.15 0.44 -0.94

### O=C(O)[C@H]1CCC[C@H]2CCc3ccccc3[C@H]21, C15H18O2

Harmonic vibrations (cm^-1): 49, 65, 100, 116, 134, 168, 193, 262, 290, 307, 334, 337, 409, 426, 450, 472, 504, 506, 515, 527, 592, 627, 648, 666, 725, 753, 766, 780, 803, 840, 849, 883, 894, 903, 927, 956, 966, 975, 1002, 1002, 1035, 1056, 1063, 1085, 1107, 1112, 1122, 1140, 1148, 1178, 1187, 1198, 1218, 1230, 1240, 1253, 1262, 1294, 1312, 1325, 1327, 1333, 1338, 1346, 1362, 1373, 1377, 1385, 1398, 1404, 1421, 1488, 1489, 1493, 1495, 1502, 1505, 1527, 1626, 1657, 1807, 2999, 3004, 3014, 3018, 3019, 3027, 3035, 3060, 3068, 3081, 3084, 3090, 3108, 3169, 3185, 3200, 3210, 3773
Zero-point energy: 190.3 kcal/mol
Entropy at 298.15 K (vibrations below 60 cm^-1 counted as 60): 484.8 J/(mol K)
Rotational constants (GHz): 0.621, 0.463, 0.351

35
O=C(O)[C@H]1CCC[C@H]2CCc3ccccc3[C@H]21 C15H18O2
H -1.80 -0.69 -1.77
C 0.60 -0.41 0.64
C 2.46 0.38 1.96
O -1.77 1.88 2.66
H -0.95 2.94 -2.08
C -1.28 1.99 -1.63
C 3.25 -0.67 1.51
H -2.01 2.89 0.20
C -0.77 -0.48 -1.46
C -1.31 2.12 -0.11
C -1.89 0.88 2.00
H -0.33 2.42 0.25
C 0.15 -1.62 -1.95
H 3.32 -2.42 0.25
C 2.71 -1.60 0.62
H -0.01 -3.01 -0.30
C -0.36 0.86 -2.07
H 4.27 -0.77 1.84
C 1.15 0.51 1.53
H -0.40 -2.29 -2.61
H 1.51 -3.12 -1.18
H -2.71 0.53 0.13
H -2.29 1.81 -2.00
C 1.40 -1.47 0.18
C 0.77 -2.42 -0.80
H -0.35 0.77 -3.16
C -0.81 -0.39 0.09
C -1.71 0.78 0.51
O -2.25 -0.30 2.54
H 0.96 -1.19 -2.53
H 0.56 1.34 1.90
H 0.67 1.08 -1.76
H -2.36 -0.14 3.49
H -1.29 -1.30 0.45
H 2.87 1.10 2.66

### O=C(O)[C@H]1CCC[C@H]2CCc3ccccc3[C@@H]21, C15H18O2

Harmonic vibrations (cm^-1): 50, 54, 84, 108, 125, 159, 187, 262, 280, 297, 322, 367, 378, 399, 418, 458, 492, 515, 522, 557, 614, 631, 635, 653, 753, 756, 767, 773, 814, 835, 860, 876, 890, 905, 932, 960, 969, 985, 998, 1006, 1020, 1065, 1076, 1099, 1107, 1121, 1130, 1136, 1156, 1167, 1180, 1190, 1213, 1229, 1242, 1261, 1270, 1285, 1303, 1322, 1327, 1335, 1344, 1349, 1370, 1374, 1381, 1382, 1386, 1398, 1427, 1488, 1489, 1493, 1495, 1504, 1505, 1528, 1628, 1657, 1814, 2995, 3006, 3015, 3021, 3024, 3030, 3036, 3057, 3067, 3079, 3080, 3088, 3093, 3170, 3180, 3192, 3204, 3761
Zero-point energy: 190.1 kcal/mol
Entropy at 298.15 K (vibrations below 60 cm^-1 counted as 60): 490.4 J/(mol K)
Rotational constants (GHz): 0.645, 0.450, 0.301

35
O=C(O)[C@H]1CCC[C@H]2CCc3ccccc3[C@@H]21 C15H18O2
C -1.03 0.28 2.03
H 3.41 0.67 1.15
H 2.99 -0.33 -1.18
H -0.55 -1.60 -3.83
C -0.83 0.39 3.40
C 2.44 0.64 0.65
O -2.07 2.28 -0.72
H -2.04 0.10 1.67
H 2.80 -1.42 0.17
C -1.48 -0.31 -2.38
H 0.26 1.17 -0.81
C 0.04 0.38 1.15
H -0.87 -2.37 -2.29
C 1.33 0.58 1.65
C 0.93 -0.87 -0.78
C 2.37 -0.55 -0.31
H -4.16 1.55 -0.23
H 0.60 -1.79 -0.28
C 0.45 0.60 3.90
H 2.53 0.85 3.41
H -2.50 -0.54 -2.71
C -0.53 -1.44 -2.75
C -0.06 0.23 -0.35
H 1.24 -0.22 -2.80
C 0.88 -1.12 -2.29
H -1.17 0.61 -2.89
H 2.35 1.57 0.08
C -1.47 -0.05 -0.87
O -3.64 0.74 -0.32
H 0.61 0.69 4.97
H 1.57 -1.92 -2.54
C 1.53 0.69 3.02
H -1.89 -0.93 -0.37
H -1.67 0.31 4.08
C -2.38 1.12 -0.62

### O=C(O)[C@H]1CCC[C@@H]2CCc3ccccc3[C@@H]21, C15H18O2

Harmonic vibrations (cm^-1): 37, 56, 82, 109, 157, 194, 216, 224, 257, 286, 317, 335, 368, 409, 442, 469, 499, 511, 548, 595, 611, 621, 647, 669, 732, 750, 769, 774, 810, 838, 863, 884, 894, 899, 931, 959, 972, 983, 1003, 1009, 1045, 1054, 1064, 1071, 1090, 1116, 1128, 1139, 1165, 1176, 1183, 1189, 1213, 1226, 1239, 1254, 1268, 1288, 1297, 1321, 1325, 1332, 1352, 1358, 1372, 1379, 1381, 1384, 1393, 1416, 1430, 1484, 1487, 1489, 1497, 1506, 1507, 1531, 1625, 1652, 1805, 3006, 3017, 3023, 3032, 3034, 3035, 3041, 3068, 3069, 3073, 3082, 3084, 3095, 3164, 3182, 3193, 3205, 3761
Zero-point energy: 190.3 kcal/mol
Entropy at 298.15 K (vibrations below 60 cm^-1 counted as 60): 487.4 J/(mol K)
Rotational constants (GHz): 0.665, 0.463, 0.313

35
O=C(O)[C@H]1CCC[C@@H]2CCc3ccccc3[C@@H]21 C15H18O2
C -2.36 0.05 2.37
H 1.58 0.74 1.35
C -2.27 -1.01 -0.17
C 0.94 -0.93 -0.73
H -2.25 -1.41 -1.18
H -0.85 2.44 1.97
H 1.32 -1.09 0.27
C -1.26 -0.13 0.23
C 0.91 1.57 1.11
H 1.70 -0.52 -2.69
H -4.14 -1.11 2.65
C 0.52 1.54 -0.36
O -0.24 -2.39 -2.25
C 1.70 1.86 -1.29
C -3.35 -0.84 1.97
H -4.08 -2.04 0.34
H -0.07 1.28 3.03
O 0.58 -3.25 -0.36
H 2.84 -1.38 -1.66
C 2.10 -0.58 -1.67
H 0.19 -4.03 -0.76
C -0.12 0.19 -0.71
H 1.32 1.99 -2.30
H 3.54 0.99 -2.00
H 3.21 0.66 -0.31
C -1.32 0.42 1.52
H -0.24 2.31 -0.51
C 2.74 0.75 -1.29
H 1.45 2.49 1.34
H 2.15 2.80 -0.98
H -2.40 0.48 3.37
C -3.31 -1.36 0.68
C 0.35 -2.23 -1.21
H -0.53 0.25 -1.73
C -0.34 1.47 1.98